Torsional profiles of C=C[C@@H](C#CC)[S@@](C)=O, computed (gas phase, the rest relaxed at each angle, atoms numbered as in the SMILES, hydrogens last, ±0.4 kJ/mol)

| C1-C2-C3-C4 angle (degrees) | energy (kJ/mol) |
| --- | --- |
| -165 | 21 |
| -150 | 19 |
| -135 | 16 |
| -120 | 13 |
| -105 | 12 |
| -90 | 11 |
| -75 | 9 |
| -60 | 5 |
| -45 | 2 |
| -30 | 0 |
| -15 | 0 |
| 0 | 2 |
| 15 | 6 |
| 30 | 10 |
| 45 | 14 |
| 60 | 15 |
| 75 | 13 |
| 90 | 8 |
| 105 | 3 |
| 120 | 1 |
| 135 | 1 |
| 150 | 3 |
| 165 | 9 |
| 180 | 17 |